## Isomers of C9H12O2 (calculated, gas phase, 298.15 K, machine-learned potential, ±0.9 kJ/mol)

isomer,relative enthalpy (kJ/mol)
C=C/C=C\CO[C@@H](C=C)C=O,8.3
C=C/C=C/CO[C@@H](C=C)C=O,0.0